A distorted molecule, computed positions (Å) and forces (eV/Å, ±0.009). Atoms in the order of the SMILES, hydrogens last

C#C[C@@H](Cc1ccncc1)N=O

Energy above the relaxed shape: 0.292 eV

{"atoms": ["C", "C", "C", "C", "C", "C", "C", "N", "C", "C", "N", "O", "H", "H", "H", "H", "H", "H", "H", "H"],
 "positions": [[-2.282, -1.028, -1.775], [-1.127, -1.288, -1.55], [0.259, -1.594, -1.251], [1.141, -0.358, -1.003], [0.636, 0.504, 0.119], [1.002, 0.26, 1.439], [0.49, 1.072, 2.444], [-0.345, 2.09, 2.225], [-0.69, 2.319, 0.956], [-0.259, 1.583, -0.198], [0.451, -2.502, -0.05], [-0.56, -2.865, 0.479], [-3.3, -0.802, -1.973], [0.708, -2.172, -2.063], [2.147, -0.714, -0.781], [1.182, 0.215, -1.928], [1.676, -0.549, 1.687], [0.766, 0.898, 3.477], [-1.365, 3.147, 0.789], [-0.554, 1.8, -1.123]],
 "forces": [[0.02, -0.005, 0.004], [-0.035, 0.009, -0.008], [0.041, -0.026, -0.021], [0.114, -0.093, 0.044], [-0.903, 0.987, -1.1], [-0.211, 0.245, -0.099], [0.038, -0.047, 0.027], [0.05, -0.109, -0.373], [0.015, -0.296, -1.606], [2.078, -1.538, 6.563], [-0.029, -0.003, 0.004], [0.015, 0.0, 0.0], [-0.007, -0.002, 0.0], [-0.007, 0.003, 0.012], [0.001, -0.023, -0.025], [0.008, -0.018, 0.013], [-0.007, 0.002, -0.049], [-0.011, 0.005, -0.021], [-0.053, 0.091, 0.134], [-1.115, 0.818, -3.497]]}